## Conformers, computed (isolated molecules, atoms numbered as in the SMILES, hydrogens last, ±0.4 kJ/mol)

### C[S@](=O)[C@@H](N)COC(F)(F)F

{"conformer": "1", "shape": "C1-S2-C4-N5 73°; S2-C4-N5-H16 -83°; S2-C4-C6-O7 60°; C4-C6-O7-C8 99°; C6-O7-C8-F9 -176°; hydrogen bond N5-H···O3 2.23 Å", "relative_energy_kj_per_mol": 0.00}
{"conformer": "2", "shape": "C1-S2-C4-N5 158°; S2-C4-N5-H16 -49°; S2-C4-C6-O7 -65°; C4-C6-O7-C8 -178°; C6-O7-C8-F9 180°", "relative_energy_kj_per_mol": 2.29}
{"conformer": "3", "shape": "C1-S2-C4-N5 63°; S2-C4-N5-H16 52°; S2-C4-C6-O7 178°; C4-C6-O7-C8 171°; C6-O7-C8-F9 -62°", "relative_energy_kj_per_mol": 2.31}
{"conformer": "4", "shape": "C1-S2-C4-N5 65°; S2-C4-N5-H16 170°; S2-C4-C6-O7 69°; C4-C6-O7-C8 -177°; C6-O7-C8-F9 -60°; hydrogen bond N5-H···O3 2.29 Å", "relative_energy_kj_per_mol": 4.79}
{"conformer": "5", "shape": "C1-S2-C4-N5 -68°; S2-C4-N5-H16 -50°; S2-C4-C6-O7 -84°; C4-C6-O7-C8 -177°; C6-O7-C8-F9 60°", "relative_energy_kj_per_mol": 5.51}

### C[S@](=O)[C@@H](N)COc1ccccc1

{"conformer": "1", "shape": "C1-S2-C4-N5 74°; S2-C4-N5-H18 -81°; S2-C4-C6-O7 65°; C4-C6-O7-C8 -179°; C6-O7-C8-C9 0°; hydrogen bond N5-H···O3 2.24 Å", "relative_energy_kj_per_mol": 0.00}
{"conformer": "2", "shape": "C1-S2-C4-N5 145°; S2-C4-N5-H18 66°; S2-C4-C6-O7 57°; C4-C6-O7-C8 -179°; C6-O7-C8-C9 -2°", "relative_energy_kj_per_mol": 0.84}
{"conformer": "3", "shape": "C1-S2-C4-N5 153°; S2-C4-N5-H18 68°; S2-C4-C6-O7 64°; C4-C6-O7-C8 77°; C6-O7-C8-C9 3°", "relative_energy_kj_per_mol": 1.91}
{"conformer": "4", "shape": "C1-S2-C4-N5 159°; S2-C4-N5-H18 -48°; S2-C4-C6-O7 -63°; C4-C6-O7-C8 -177°; C6-O7-C8-C9 0°", "relative_energy_kj_per_mol": 2.21}
{"conformer": "5", "shape": "C1-S2-C4-N5 63°; S2-C4-N5-H18 167°; S2-C4-C6-O7 180°; C4-C6-O7-C8 177°; C6-O7-C8-C9 0°", "relative_energy_kj_per_mol": 3.01}

### C[S@](=O)[C@H](N)C[N+](=O)[O-]

{"conformer": "1", "shape": "C1-S2-C4-N5 -73°; S2-C4-N5-H14 -78°; S2-C4-C6-N7 180°; C4-C6-N7-O8 -140°", "relative_energy_kj_per_mol": 0.00}
{"conformer": "2", "shape": "C1-S2-C4-N5 -76°; S2-C4-N5-H14 71°; S2-C4-C6-N7 76°; C4-C6-N7-O8 164°; hydrogen bond N5-H···O9 2.28 Å", "relative_energy_kj_per_mol": 1.90}
{"conformer": "3", "shape": "C1-S2-C4-N5 62°; S2-C4-N5-H14 42°; S2-C4-C6-N7 66°; C4-C6-N7-O8 61°; hydrogen bond N5-H···O8 2.24 Å", "relative_energy_kj_per_mol": 2.02}
{"conformer": "4", "shape": "C1-S2-C4-N5 70°; S2-C4-N5-H14 49°; S2-C4-C6-N7 -165°; C4-C6-N7-O8 -123°", "relative_energy_kj_per_mol": 4.16}

### C[S@](=O)[C@@H](N)C[N+](=O)[O-]

{"conformer": "1", "shape": "C1-S2-C4-N5 80°; S2-C4-N5-H14 -83°; S2-C4-C6-N7 66°; C4-C6-N7-O8 -156°; hydrogen bond N5-H···O3 2.19 Å", "relative_energy_kj_per_mol": 0.00}
{"conformer": "2", "shape": "C1-S2-C4-N5 71°; S2-C4-N5-H14 39°; S2-C4-C6-N7 175°; C4-C6-N7-O8 -51°", "relative_energy_kj_per_mol": 0.64}
{"conformer": "3", "shape": "C1-S2-C4-N5 61°; S2-C4-N5-H14 -179°; S2-C4-C6-N7 -178°; C4-C6-N7-O8 150°", "relative_energy_kj_per_mol": 3.89}
{"conformer": "4", "shape": "C1-S2-C4-N5 167°; S2-C4-N5-H14 71°; S2-C4-C6-N7 -47°; C4-C6-N7-O8 -68°", "relative_energy_kj_per_mol": 5.69}
{"conformer": "5", "shape": "C1-S2-C4-N5 -64°; S2-C4-N5-H14 162°; S2-C4-C6-N7 163°; C4-C6-N7-O8 -102°; hydrogen bond N5-H···O9 2.26 Å", "relative_energy_kj_per_mol": 8.17}